Calculated conformers (gas phase, atoms numbered as in the SMILES, hydrogens last, ±0.004 eV)

C=NCOc1ccccc1:

conformer: shape | relative energy (eV)
- 1: C1-N2-C3-O4 3°; N2-C3-O4-C5 83°; C3-O4-C5-C6 169° | 0.000
- 2: C1-N2-C3-O4 0°; N2-C3-O4-C5 178°; C3-O4-C5-C6 -179° | 0.055
- 3: C1-N2-C3-O4 -122°; N2-C3-O4-C5 -78°; C3-O4-C5-C6 -167° | 0.115

C=NCP(C)C:

- 1: C1-N2-C3-P4 -113°; N2-C3-P4-C5 51° | 0.000
- 2: C1-N2-C3-P4 111°; N2-C3-P4-C5 70° | 0.047

C=NC[Si](C)(C)C:

- 1: C1-N2-C3-Si4 -110°; N2-C3-Si4-C5 60° | 0.000
- 2: C1-N2-C3-Si4 -180°; N2-C3-Si4-C5 180° | 0.163

C=NCc1ccc(Cl)cc1:

- 1: C1-N2-C3-C4 124°; N2-C3-C4-C5 -133° | 0.000
- 2: C1-N2-C3-C4 -125°; N2-C3-C4-C5 149° | 0.001
- 3: C1-N2-C3-C4 118°; N2-C3-C4-C5 83° | 0.013

C=NCc1ccc(F)cc1:

- 1: C1-N2-C3-C4 -123°; N2-C3-C4-C5 -47° | 0.000
- 2: C1-N2-C3-C4 178°; N2-C3-C4-C5 89° | 0.117

C=NCc1ccccc1:

- 1: C1-N2-C3-C4 -123°; N2-C3-C4-C5 131° | 0.000
- 2: C1-N2-C3-C4 124°; N2-C3-C4-C5 -5° | 0.010